Tautomeric equilibria (computed, isolated molecules, 298.15 K, ±0.02 eV):

tautomer A: tautomer B | ΔH (A to B) (eV) | ΔG (A to B) (eV)
S=CCc1ccncc1: SC=Cc1ccncc1 | -0.174 | -0.183
S=CCc1ccncc1: S=CC=C1C=CNC=C1 | 0.289 | 0.302
N#Cc1ccc(C(=O)CC(=O)O)cc1: N#Cc1ccc(C(=O)C=C(O)O)cc1 | 0.131 | 0.175
N#Cc1ccc(C(=O)CC(=O)O)cc1: N#Cc1ccc(C(O)=CC(=O)O)cc1 | -0.153 | -0.113
Cc1ccc(C(N)=O)cc1: C=C1C=CC(C(=N)O)C=C1 | 1.818 | 1.850
Cc1ccc(C(N)=O)cc1: C=C1C=CC(C(N)=O)C=C1 | 1.260 | 1.280
Cc1ccc(C(N)=O)cc1: Cc1ccc(C(=N)O)cc1 | 0.489 | 0.500
Cc1ccc(C(N)=O)cc1: C=c1ccc(=C(N)O)cc1 | 1.727 | 1.755